Enthalpies of homolysis, calculated (gas phase, 298.15 K, machine-learned potential, ±0.03 eV)

**C=CC(OC(C)=O)c1ccccc1**

bond,radicals formed,enthalpy of homolysis (eV)
C-C,[CH]=C + CC(=O)O[CH]c1ccccc1,3.780
C-O,C=C[CH]c1ccccc1 + CC([O])=O,2.904
C-O,C=CC([O])c1ccccc1 + C[C]=O,4.368
C-C,C=CC(O[C]=O)c1ccccc1 + [CH3],4.074
C-C,C=C[CH]OC(C)=O + [c]1ccccc1,3.752
C-H,[CH]=CC(OC(C)=O)c1ccccc1 + [H],4.854
C-H,C=[C]C(OC(C)=O)c1ccccc1 + [H],4.765
C-H,C=C[C](OC(C)=O)c1ccccc1 + [H],3.451
C-H,[CH2]C(=O)OC(C=C)c1ccccc1 + [H],4.280
C-H,C=CC(OC(C)=O)c1[c]cccc1 + [H],4.909
C-H,C=CC(OC(C)=O)c1c[c]ccc1 + [H],4.882
C-H,C=CC(OC(C)=O)c1cc[c]cc1 + [H],4.889

**CS(=O)(=O)c1cc(C#N)cc(C=O)c1**

bond,radicals formed,enthalpy of homolysis (eV)
C-S,[CH3] + N#Cc1cc(C=O)cc([S](=O)=O)c1,3.157
C-S,C[S](=O)=O + N#Cc1c[c]cc(C=O)c1,3.498
C-C,CS(=O)(=O)c1c[c]cc(C=O)c1 + [C]#N,5.677
C-C,CS(=O)(=O)c1c[c]cc(C#N)c1 + [CH]=O,4.240
C-H,[CH2]S(=O)(=O)c1cc(C#N)cc(C=O)c1 + [H],4.542
C-H,CS(=O)(=O)c1[c]c(C#N)cc(C=O)c1 + [H],5.041
C-H,CS(=O)(=O)c1cc(C#N)[c]c(C=O)c1 + [H],5.021
C-H,CS(=O)(=O)c1cc([C]=O)cc(C#N)c1 + [H],3.986
C-H,CS(=O)(=O)c1[c]c(C=O)cc(C#N)c1 + [H],5.010

**COCCC(C)=O**

bond,radicals formed,enthalpy of homolysis (eV)
C-O,[CH3] + CC(=O)CC[O],3.649
C-O,C[O] + [CH2]CC(C)=O,3.716
C-C,[CH2]OC + [CH2]C(C)=O,3.519
C-C,[CH2]COC + C[C]=O,3.654
C-C,COCC[C]=O + [CH3],3.683
C-H,[CH2]OCCC(C)=O + [H],4.179
C-H,CO[CH]CC(C)=O + [H],4.111
C-H,COC[CH]C(C)=O + [H],4.034
C-H,[CH2]C(=O)CCOC + [H],4.175

**O=CC1CCC=CC1c1ccc(C(F)(F)F)cc1**

bond,radicals formed,enthalpy of homolysis (eV)
C-C,[CH]=O + FC(F)(F)c1ccc(C2[CH]CCC=C2)cc1,3.605
C-C,O=CC1[CH]C=CCC1 + FC(F)(F)c1cc[c]cc1,3.821
C-C,O=CC1CCC=CC1c1cc[c]cc1 + F[C](F)F,4.817
C-F,O=CC1CCC=CC1c1ccc([C](F)F)cc1 + [F],5.185
C-H,O=[C]C1CCC=CC1c1ccc(C(F)(F)F)cc1 + [H],3.884
C-H,O=C[C]1CCC=CC1c1ccc(C(F)(F)F)cc1 + [H],3.757
C-H,O=CC1[CH]CC=CC1c1ccc(C(F)(F)F)cc1 + [H],4.321
C-H,O=CC1C[CH]C=CC1c1ccc(C(F)(F)F)cc1 + [H],3.667
C-H,O=CC1CC[C]=CC1c1ccc(C(F)(F)F)cc1 + [H],4.763
C-H,O=CC1CCC=[C]C1c1ccc(C(F)(F)F)cc1 + [H],4.784
C-H,O=CC1CCC=C[C]1c1ccc(C(F)(F)F)cc1 + [H],3.396
C-H,O=CC1CCC=CC1c1[c]cc(C(F)(F)F)cc1 + [H],4.902
C-H,O=CC1CCC=CC1c1c[c]c(C(F)(F)F)cc1 + [H],4.936

**C=CC(OC(=O)Cc1ccc(N)cc1)C(N)=O**

bond,radicals formed,enthalpy of homolysis (eV)
C-C,[CH]=C + NC(=O)[CH]OC(=O)Cc1ccc(N)cc1,4.134
C-O,C=C[CH]C(N)=O + Nc1ccc(CC([O])=O)cc1,3.146
C-O,C=CC([O])C(N)=O + Nc1ccc(C[C]=O)cc1,4.340
C-C,C=CC(O[C]=O)C(N)=O + [CH2]c1ccc(N)cc1,3.575
C-C,[CH2]C(=O)OC(C=C)C(N)=O + Nc1cc[c]cc1,4.443
C-N,C=CC(OC(=O)Cc1cc[c]cc1)C(N)=O + [NH2],4.554
C-C,C=C[CH]OC(=O)Cc1ccc(N)cc1 + N[C]=O,3.156
C-N,C=CC([C]=O)OC(=O)Cc1ccc(N)cc1 + [NH2],4.447
C-H,[CH]=CC(OC(=O)Cc1ccc(N)cc1)C(N)=O + [H],4.862
C-H,C=[C]C(OC(=O)Cc1ccc(N)cc1)C(N)=O + [H],4.825
C-H,C=C[C](OC(=O)Cc1ccc(N)cc1)C(N)=O + [H],3.575
C-H,C=CC(OC(=O)[CH]c1ccc(N)cc1)C(N)=O + [H],3.653
C-H,C=CC(OC(=O)Cc1[c]cc(N)cc1)C(N)=O + [H],4.911
C-H,C=CC(OC(=O)Cc1c[c]c(N)cc1)C(N)=O + [H],4.919
N-H,C=CC(OC(=O)Cc1ccc([NH])cc1)C(N)=O + [H],3.979
N-H,C=CC(OC(=O)Cc1ccc(N)cc1)C([NH])=O + [H],5.035

**CN(C=CCc1ccccc1)CCC#N**

bond,radicals formed,enthalpy of homolysis (eV)
C-N,[CH3] + N#CCC[N]C=CCc1ccccc1,2.879
C-N,C[N]CCC#N + [CH]=CCc1ccccc1,4.138
C-C,[CH]=CN(C)CCC#N + [CH2]c1ccccc1,3.902
C-C,[CH2]C=CN(C)CCC#N + [c]1ccccc1,3.770
C-N,C[N]C=CCc1ccccc1 + [CH2]CC#N,2.991
C-C,[CH2]N(C)C=CCc1ccccc1 + [CH2]C#N,3.212
C-C,[CH2]CN(C)C=CCc1ccccc1 + [C]#N,5.263
C-H,[CH2]N(C=CCc1ccccc1)CCC#N + [H],4.008
C-H,CN([C]=CCc1ccccc1)CCC#N + [H],4.632
C-H,CN(C=[C]Cc1ccccc1)CCC#N + [H],4.781
C-H,CN(C=C[CH]c1ccccc1)CCC#N + [H],3.458
C-H,CN(C=CCc1[c]cccc1)CCC#N + [H],4.871
C-H,CN(C=CCc1c[c]ccc1)CCC#N + [H],4.868
C-H,CN(C=CCc1cc[c]cc1)CCC#N + [H],4.883
C-H,CN([CH]CC#N)C=CCc1ccccc1 + [H],3.965
C-H,CN(C=CCc1ccccc1)C[CH]C#N + [H],4.047